# Conformers, computed (isolated molecules, atoms numbered as in the SMILES, hydrogens last, ±0.1 kcal/mol)

## O=C(Oc1ncc(C#C/C=N/O)s1)c1ccc2cnncc2c1

conformer: shape | relative energy (kcal/mol)
- 1: O1-C2-O3-C4 4°; C2-O3-C4-N5 88°; C10-N11-O12-H26 -180°; O1-C2-C14-C15 2° | 0.00
- 2: O1-C2-O3-C4 6°; C2-O3-C4-N5 93°; C10-N11-O12-H26 -180°; O1-C2-C14-C15 5° | 0.03
- 3: O1-C2-O3-C4 -3°; C2-O3-C4-N5 -95°; C10-N11-O12-H26 -180°; O1-C2-C14-C15 -4° | 0.06
- 4: O1-C2-O3-C4 4°; C2-O3-C4-N5 96°; C10-N11-O12-H26 -180°; O1-C2-C14-C15 -176° | 0.31
- 5: O1-C2-O3-C4 -5°; C2-O3-C4-N5 -84°; C10-N11-O12-H26 -180°; O1-C2-C14-C15 179° | 0.31

## O=C(Oc1ncc(C#C/C=N\O)s1)c1ccc2cnncc2c1

- 1: O1-C2-O3-C4 0°; C2-O3-C4-N5 179°; C10-N11-O12-H26 180°; O1-C2-C14-C15 179° | 0.00
- 2: O1-C2-O3-C4 5°; C2-O3-C4-N5 89°; C10-N11-O12-H26 -180°; O1-C2-C14-C15 1° | 2.22
- 3: O1-C2-O3-C4 4°; C2-O3-C4-N5 94°; C10-N11-O12-H26 180°; O1-C2-C14-C15 -174° | 2.41
- 4: O1-C2-O3-C4 -5°; C2-O3-C4-N5 -89°; C10-N11-O12-H26 180°; O1-C2-C14-C15 179° | 2.48

## FC(F)(F)c1nnc(NCC2CCNCC2)[nH]1

- 1: F1-C2-C5-N6 151°; N7-C8-N9-C10 7°; C8-N9-C10-C11 -82°; N9-C10-C11-C12 -65°; C10 on C11 equatorial | 0.00
- 2: F1-C2-C5-N6 26°; N7-C8-N9-C10 141°; C8-N9-C10-C11 175°; N9-C10-C11-C12 -63°; C10 on C11 equatorial | 0.63
- 3: F1-C2-C5-N6 -169°; N7-C8-N9-C10 133°; C8-N9-C10-C11 -57°; N9-C10-C11-C12 179°; C10 on C11 equatorial | 0.87
- 4: F1-C2-C5-N6 -15°; N7-C8-N9-C10 8°; C8-N9-C10-C11 -80°; N9-C10-C11-C12 174°; C10 on C11 equatorial | 0.99
- 5: F1-C2-C5-N6 -60°; N7-C8-N9-C10 -147°; C8-N9-C10-C11 -177°; N9-C10-C11-C12 -64°; C10 on C11 equatorial | 1.03

## CC(=O)c1ccc2cc(-c3ccccc3)oc2c1

- 1: C1-C2-C4-C5 0°; C8-C9-C10-C11 180° | 0.00
- 2: C1-C2-C4-C5 -180°; C8-C9-C10-C11 0° | 0.06

## O=C(C[N+](=O)[O-])[C@H](O)c1ccc(F)cc1

- 1: O1-C2-C3-N4 -10°; C2-C3-N4-O5 -85°; O1-C2-C7-O8 -6°; C2-C7-O8-H19 10°; C2-C7-C9-C10 75°; hydrogen bond O8-H···O1 2.03 Å | 0.00
- 2: O1-C2-C3-N4 -116°; C2-C3-N4-O5 -85°; O1-C2-C7-O8 8°; C2-C7-O8-H19 -3°; C2-C7-C9-C10 79°; hydrogen bond O8-H···O1 2.01 Å | 0.29
- 3: O1-C2-C3-N4 89°; C2-C3-N4-O5 -152°; O1-C2-C7-O8 -152°; C2-C7-O8-H19 54°; C2-C7-C9-C10 113°; hydrogen bond O8-H···O6 2.08 Å | 0.30

## CC(C)(C)[C@]12CCS[C@H]1SC[C@H](CC[C@H]1CCCOC1)C2

- 1: C1-C2-C5-C6 52°; C11-C12-C13-C14 67°; C12-C13-C14-C15 59°; C13-C14-C15-C16 55° | 0.00
- 2: C1-C2-C5-C6 169°; C11-C12-C13-C14 58°; C12-C13-C14-C15 174°; C13-C14-C15-C16 65° | 0.88
- 3: C1-C2-C5-C6 53°; C11-C12-C13-C14 -178°; C12-C13-C14-C15 -55°; C13-C14-C15-C16 177° | 0.96
- 4: C1-C2-C5-C6 -68°; C11-C12-C13-C14 70°; C12-C13-C14-C15 -179°; C13-C14-C15-C16 -61° | 1.10
- 5: C1-C2-C5-C6 -71°; C11-C12-C13-C14 57°; C12-C13-C14-C15 180°; C13-C14-C15-C16 170° | 1.14